## Calculated bonds broken and formed (gas phase, 298.15 K, bond dissociation enthalpies in kcal/mol, ±0.7 kcal/mol)

CN(C)C(c1ccccc1)c1ccc(N)cc1 + hydrogen chloride (Cl) → chlorobenzene (Clc1ccccc1) + CN(C)Cc1ccc(N)cc1
Broken: C-C in CN(C)C(c1ccccc1)c1ccc(N)cc1 87.0, Cl-H in hydrogen chloride (Cl) 103.0
Formed: C-Cl in chlorobenzene (Clc1ccccc1) 96.9, C-H in CN(C)Cc1ccc(N)cc1 84.7
ΔH = 190.0 - 181.6 = 8.4 kcal/mol